Computed geometry and vibrations (isolated molecules, Å, at the energy minimum)

CCC(=O)N(C)C, C5H11NO

18
C5H11NO
C 2.46 0.14 1.15
H 0.67 1.33 1.07
H -1.48 0.55 1.30
H 2.76 -0.91 1.12
H 0.44 -0.23 1.82
H 2.79 0.56 2.10
H 2.98 0.65 0.35
C -1.37 -0.68 -1.84
H -2.30 -1.23 -1.70
H -1.96 1.51 -0.11
C 0.47 -0.29 -0.32
H -0.63 -1.31 -2.30
O 1.25 -0.77 -1.12
C -1.81 0.49 0.27
H -2.77 -0.02 0.25
C 0.96 0.28 1.01
H -1.57 0.17 -2.49
N -0.88 -0.25 -0.55

Vibrational wavenumbers, cm⁻¹: 64, 73, 117, 143, 200, 231, 233, 352, 397, 488, 576, 601, 767, 828, 966, 1024, 1086, 1098, 1104, 1131, 1171, 1182, 1301, 1312, 1358, 1422, 1436, 1450, 1471, 1482, 1499, 1502, 1508, 1510, 1515, 1550, 1725, 3013, 3021, 3036, 3057, 3076, 3089, 3091, 3133, 3145, 3168, 3176
Zero-point energy: 418 kJ/mol
Entropy at 298.15 K (vibrations below 60 cm^-1 counted as 60): 387.2 J/(mol K)
Rotational constants (GHz): 4.721, 1.846, 1.374

CP(C)C[Si](C)(C)[C@H]1C[C@H]1NC[C@@]1(/C=N/O)CCNC1, C14H30N3OPSi

50
C14H30N3OPSi
C -0.69 -1.03 1.87
C -0.82 3.15 -0.25
H 3.03 -2.48 3.82
H 0.72 -2.93 0.76
H 1.10 5.04 -1.62
H 0.83 -1.73 4.37
H 0.87 1.11 -1.31
H 2.66 -0.22 2.61
H 3.42 -2.40 1.65
H -1.05 4.18 0.04
C 0.26 1.39 -2.18
Si -1.06 0.08 -2.53
H -2.62 -0.23 -4.43
C 2.25 -2.97 3.24
C -2.43 0.08 -1.26
N -0.80 -0.32 0.60
H 0.08 -2.99 3.39
H -1.22 -1.98 1.77
H 1.81 -1.64 0.27
C 0.77 -1.34 2.20
C -0.23 -1.58 -2.63
C 1.45 -2.21 1.13
H -3.88 -1.39 -0.40
H -2.81 0.43 0.90
H 0.18 -1.87 -1.66
C 1.59 -0.11 2.43
H -3.26 0.75 -1.48
H 1.53 2.85 2.67
C 1.27 3.99 -1.87
H -1.09 0.46 -4.98
O 2.05 2.03 2.67
C -2.17 -0.12 0.21
N 1.07 1.05 2.43
C 0.90 -2.27 3.42
C -1.83 0.49 -4.18
H -1.15 -0.48 2.70
N 2.56 -2.90 1.80
H 1.90 3.54 -1.10
H -0.02 2.77 0.39
H -2.23 -2.09 -0.78
H 1.80 3.95 -2.82
H -0.93 -2.36 -2.95
H -1.72 2.55 -0.09
H 0.59 -1.56 -3.35
H -2.28 1.48 -4.17
H 0.92 1.37 -3.05
H -0.36 0.58 0.71
H 2.20 -4.01 3.57
C -2.83 -1.21 -0.57
P -0.34 3.12 -2.02

Vibrational wavenumbers, cm⁻¹: 16, 20, 38, 46, 52, 70, 80, 94, 95, 114, 126, 148, 153, 160, 170, 179, 180, 187, 206, 213, 219, 227, 238, 251, 263, 283, 299, 331, 334, 358, 388, 389, 455, 462, 520, 555, 597, 639, 664, 665, 686, 691, 694, 707, 724, 762, 764, 777, 793, 809, 819, 837, 840, 855, 858, 863, 876, 885, 920, 921, 945, 951, 956, 964, 966, 977, 994, 1024, 1048, 1058, 1060, 1069, 1099, 1109, 1126, 1134, 1146, 1155, 1182, 1201, 1238, 1242, 1259, 1269, 1277, 1287, 1288, 1310, 1316, 1317, 1325, 1326, 1368, 1379, 1391, 1410, 1421, 1445, 1459, 1460, 1463, 1466, 1468, 1470, 1476, 1479, 1480, 1491, 1493, 1499, 1510, 1514, 1535, 1697, 2969, 2998, 3013, 3017, 3024, 3024, 3026, 3043, 3050, 3054, 3057, 3066, 3080, 3095, 3102, 3103, 3105, 3106, 3110, 3112, 3112, 3123, 3125, 3129, 3130, 3138, 3230, 3524, 3569, 3836
Zero-point energy: 1134 kJ/mol
Entropy at 298.15 K (vibrations below 60 cm^-1 counted as 60): 716.1 J/(mol K)
Rotational constants (GHz): 0.373, 0.186, 0.152

CP(C)C[Si](C)(C)[C@H]1C[C@H]1NC[C@@]1(/C=N\O)CCNC1, C14H30N3OPSi

50
C14H30N3OPSi
H -2.77 0.93 0.64
N -0.54 -0.89 0.54
C -0.21 0.99 2.76
C -1.58 0.35 2.40
H -0.30 3.19 -1.92
H 2.18 1.30 -1.99
C -1.39 -1.01 1.71
H 2.79 -1.50 -3.47
H 3.50 -1.92 0.68
C -2.40 0.13 3.65
H 3.80 -0.20 0.44
C 0.72 -2.29 -1.10
C 0.48 -3.14 0.15
C -0.17 2.62 -2.83
C 1.41 0.72 -1.48
H -0.85 -0.12 -0.04
P -0.17 0.83 -2.42
C -0.25 2.38 2.14
H -0.03 1.02 3.83
H -0.71 3.10 2.84
N -1.08 2.16 0.96
H 0.54 -2.81 -2.03
H 3.68 -2.48 -2.31
H -2.93 2.01 2.02
H 1.20 1.20 -0.52
H 1.10 -2.93 1.01
H 0.73 2.76 1.86
H -1.00 2.84 -3.50
H 4.10 -0.79 -2.54
H 0.48 -0.92 -4.00
Si 2.07 -1.01 -1.13
C 0.36 0.17 -4.06
C -2.22 1.39 1.46
H 2.35 -0.73 1.31
H -5.19 -0.33 2.75
C 3.27 -1.49 -2.49
H -2.38 -1.41 1.47
H 1.30 0.61 -4.39
H -0.92 -1.71 2.41
C 3.02 -0.96 0.48
H 0.77 2.92 -3.31
H -1.45 -2.44 -0.65
H -1.89 0.14 4.61
H -0.42 0.38 -4.79
O -4.29 -0.14 2.51
N -3.64 -0.11 3.76
H -1.38 3.03 0.54
H 0.21 -4.17 0.01
H 0.59 0.41 2.29
C -0.50 -2.09 -0.24

Vibrational wavenumbers, cm⁻¹: 20, 35, 47, 54, 64, 73, 79, 92, 101, 127, 150, 155, 167, 173, 186, 192, 195, 200, 208, 220, 231, 243, 256, 263, 275, 289, 294, 338, 352, 385, 406, 444, 472, 516, 534, 576, 598, 623, 642, 675, 684, 692, 701, 724, 731, 763, 785, 786, 794, 824, 825, 832, 851, 856, 862, 876, 878, 882, 892, 920, 920, 943, 952, 960, 972, 982, 1013, 1032, 1042, 1058, 1064, 1070, 1110, 1114, 1124, 1129, 1147, 1158, 1179, 1195, 1233, 1243, 1260, 1272, 1276, 1288, 1304, 1308, 1309, 1315, 1323, 1341, 1351, 1373, 1378, 1406, 1412, 1420, 1439, 1459, 1461, 1465, 1467, 1470, 1473, 1477, 1482, 1488, 1491, 1506, 1514, 1521, 1528, 1700, 2959, 2990, 2990, 2994, 3018, 3019, 3024, 3024, 3038, 3064, 3069, 3077, 3087, 3099, 3102, 3104, 3106, 3106, 3112, 3120, 3121, 3122, 3127, 3130, 3138, 3160, 3229, 3474, 3526, 3842
Zero-point energy: 1136 kJ/mol
Entropy at 298.15 K (vibrations below 60 cm^-1 counted as 60): 702.3 J/(mol K)
Rotational constants (GHz): 0.415, 0.187, 0.164

COC(=O)C[C@H](Br)Oc1ccccc1, C10H11BrO3

25
C10H11BrO3
H -3.25 2.16 2.92
H -0.89 0.77 -1.34
C -2.22 0.71 0.99
O -2.90 0.30 2.07
H 1.78 -1.72 1.03
Br -1.54 -1.21 -2.70
H 4.91 -0.24 -1.52
C 2.12 -1.18 0.15
O -0.14 -0.84 -0.31
C 1.54 0.05 -1.85
C 3.46 -1.04 -0.14
H 0.81 0.46 -2.53
C -2.39 -0.25 -0.16
O -1.58 1.73 0.94
H 3.20 0.72 -3.02
H -1.80 1.33 3.50
C 3.86 -0.35 -1.29
H -3.25 0.07 -0.75
C 2.90 0.19 -2.13
H -2.58 -1.26 0.20
C -2.83 1.20 3.19
H 4.20 -1.47 0.52
C -1.16 -0.23 -1.03
C 1.16 -0.64 -0.70
H -3.42 0.73 3.97

Vibrational wavenumbers, cm⁻¹: 22, 30, 49, 68, 107, 145, 148, 174, 202, 223, 280, 304, 357, 418, 456, 466, 515, 611, 616, 623, 642, 700, 760, 764, 809, 832, 905, 918, 954, 978, 999, 1017, 1028, 1047, 1085, 1106, 1150, 1171, 1183, 1187, 1200, 1220, 1246, 1268, 1285, 1331, 1360, 1371, 1424, 1460, 1481, 1494, 1497, 1508, 1533, 1642, 1652, 1795, 3070, 3084, 3125, 3150, 3154, 3186, 3187, 3195, 3208, 3214, 3222
Zero-point energy: 512 kJ/mol
Entropy at 298.15 K (vibrations below 60 cm^-1 counted as 60): 501.8 J/(mol K)
Rotational constants (GHz): 0.569, 0.354, 0.239

C#C[C@H]1[C@H]2CCO[C@H]2C[C@@H]1Cl, C9H11ClO

22
C9H11ClO
Cl -1.15 1.39 2.88
C 1.05 -0.85 -0.92
C 1.63 1.21 1.11
H -0.38 -0.50 1.77
H -0.07 2.18 0.40
C 0.08 -1.89 -1.46
C -1.28 -0.17 -0.81
H -0.05 -1.79 -2.54
H -1.84 0.13 -1.70
H 1.42 -1.16 0.06
C 0.29 1.16 0.54
H 1.91 -0.70 -1.57
C -0.75 0.46 1.42
H -2.67 -0.44 0.84
H -2.42 1.25 0.34
C -1.93 0.28 0.48
H 0.34 -2.92 -1.23
H 0.35 1.07 -1.63
O -1.14 -1.59 -0.79
C 2.74 1.23 1.58
H 3.71 1.26 2.00
C 0.17 0.40 -0.80

Vibrational wavenumbers, cm⁻¹: 65, 98, 112, 156, 233, 247, 308, 340, 412, 430, 510, 536, 626, 634, 652, 655, 766, 798, 834, 862, 901, 928, 950, 988, 1014, 1031, 1062, 1101, 1122, 1130, 1137, 1186, 1215, 1231, 1252, 1279, 1294, 1305, 1322, 1331, 1343, 1360, 1369, 1380, 1396, 1484, 1498, 1525, 2176, 2997, 3032, 3043, 3064, 3069, 3095, 3110, 3123, 3130, 3140, 3464
Zero-point energy: 478 kJ/mol
Entropy at 298.15 K (vibrations below 60 cm^-1 counted as 60): 411.6 J/(mol K)
Rotational constants (GHz): 1.402, 0.818, 0.575

C#C[C@H]1[C@H]2CCO[C@@H]2C[C@H]1Cl, C9H11ClO

22
C9H11ClO
H 3.06 0.91 1.07
C 1.58 0.89 -0.57
H 2.42 0.67 -1.22
C 2.04 1.22 0.88
H 1.02 1.72 -1.00
H 1.94 2.28 1.09
C 0.66 -0.29 -0.31
C -0.78 -1.07 1.41
Cl -3.01 -1.75 -0.13
H -0.18 -1.82 1.92
H -0.57 0.99 0.87
H -2.62 2.19 -2.18
C 0.07 0.11 1.02
H -0.87 -2.63 -0.12
H -1.63 -0.82 2.03
C -1.24 -1.62 0.02
O 1.20 0.47 1.79
H 1.27 -1.18 -0.13
C -0.58 -0.72 -1.09
H -0.36 -1.34 -1.96
C -2.04 1.37 -1.87
C -1.40 0.41 -1.51

Vibrational wavenumbers, cm⁻¹: 46, 91, 123, 135, 188, 243, 311, 333, 375, 430, 460, 565, 649, 652, 657, 686, 701, 772, 822, 832, 903, 935, 939, 969, 995, 1018, 1058, 1131, 1134, 1144, 1174, 1180, 1219, 1233, 1247, 1264, 1285, 1300, 1306, 1318, 1360, 1373, 1396, 1410, 1430, 1499, 1506, 1530, 2174, 2983, 3026, 3050, 3072, 3074, 3081, 3106, 3114, 3132, 3145, 3461
Zero-point energy: 477 kJ/mol
Entropy at 298.15 K (vibrations below 60 cm^-1 counted as 60): 415.8 J/(mol K)
Rotational constants (GHz): 1.703, 0.720, 0.578